Weakest bonds, calculated (isolated molecules, 298.15 K, machine-learned potential, ±2 kJ/mol)

| molecule | weakest bond | bond dissociation enthalpy (kJ/mol) |
| --- | --- | --- |
| CC(=O)CCC(=O)OO[N+](=O)[O-] | N-O | 120 |